(CaO)14 clusters by shape (machine-learned potential, ±0.017 eV), calculated:

| shape | neighbours per atom | length × width × height (Å) | energy above the lowest of the shapes tried (eV) |
| --- | --- | --- | --- |
| hollow cage | 3.0 | 7.5 × 7.2 × 5.7 | 0.75 |
| irregular | 3.4 | 12.2 × 4.3 × 4.3 | 0.00 |

Lowest (Å):
atom,x,y,z
O,0.393,2.514,5.670
Ca,1.465,0.621,6.014
Ca,-1.515,1.537,5.862
O,-0.443,-0.370,6.112
Ca,1.369,2.761,3.771
O,2.377,0.867,4.088
O,-2.413,0.722,4.092
O,0.456,2.020,1.934
Ca,-1.569,1.039,2.089
Ca,-1.404,-1.179,4.368
Ca,1.550,-0.039,2.266
O,-0.474,-1.023,2.401
Ca,0.551,1.696,-0.302
O,1.544,-0.306,0.006
O,-1.547,0.612,-0.145
O,-0.047,2.197,-2.343
Ca,-1.944,1.227,-2.204
Ca,-0.553,-1.387,0.171
Ca,1.948,-1.506,-1.775
O,0.053,-2.478,-1.622
Ca,0.582,1.129,-4.150
O,1.572,-0.908,-3.847
O,-1.562,0.035,-4.001
O,-0.454,-2.168,-5.881
Ca,-1.447,-0.297,-6.184
Ca,-0.573,-1.999,-3.667
Ca,1.468,-1.256,-6.027
O,0.475,0.617,-6.312

---

(CaO)9 clusters by shape (machine-learned potential, ±1.7 kJ/mol):

| shape | neighbours per atom | length × width × height (Å) | energy above the lowest of the shapes tried (kJ/mol) |
| --- | --- | --- | --- |
| stack of 3 rings of 6 atoms | 3.3 | 4.6 × 4.5 × 4.0 | 38 |
| block of 2 × 3 × 3 atoms | 3.7 | 4.6 × 4.6 × 2.4 | 0 |

Lowest (Å):
Ca 0.171 0.253 0.243
O 0.097 0.167 2.454
Ca 0.152 0.240 4.665
O 0.105 2.464 0.171
Ca 0.058 2.456 2.460
O 0.085 2.450 4.750
Ca 0.169 4.675 0.257
O 0.094 4.746 2.467
Ca 0.149 4.661 4.678
O 2.267 0.255 0.254
Ca 2.451 0.152 2.464
O 2.248 0.242 4.674
Ca 2.460 2.465 0.165
O 2.450 2.458 2.471
Ca 2.441 2.451 4.777
O 2.265 4.675 0.267
Ca 2.449 4.764 2.478
O 2.245 4.661 4.686

---

(LiF)20 clusters by shape (machine-learned potential, ±0.4 kcal/mol):

shape                         neighbours per atom  length × width × height (Å)  energy above the lowest of the shapes tried (kcal/mol)
stack of 4 rings of 10 atoms  3.5                  6.2 × 5.9 × 5.7              23.3
hollow cage                   3.0                  8.1 × 7.4 × 4.6              21.8
block of 2 × 4 × 5 atoms      4.1                  7.6 × 5.9 × 2.1              0.0
stack of 5 rings of 8 atoms   3.6                  7.5 × 4.7 × 4.6              11.6

Lowest (Å):
atom,x,y,z
Li,0.123,0.115,0.114
F,-0.085,-0.068,1.902
Li,0.049,-0.007,3.763
F,-0.082,-0.070,5.623
Li,0.129,0.112,7.410
F,-0.093,1.908,-0.046
Li,-0.071,1.882,1.892
F,-0.115,1.870,3.763
Li,-0.067,1.880,5.634
F,-0.087,1.905,7.573
Li,0.007,3.775,0.029
F,-0.095,3.766,1.907
Li,-0.041,3.792,3.764
F,-0.093,3.764,5.622
Li,0.014,3.773,7.499
F,-0.021,5.626,0.033
Li,0.010,5.652,1.888
F,-0.064,5.747,3.765
Li,0.011,5.649,5.642
F,-0.014,5.623,7.496
F,1.892,0.031,0.028
Li,1.870,0.004,1.883
F,1.949,-0.092,3.761
Li,1.873,0.002,5.639
F,1.899,0.029,7.494
Li,1.865,1.882,0.026
F,1.975,1.890,1.903
Li,1.927,1.862,3.762
F,1.978,1.888,5.620
Li,1.870,1.878,7.498
F,1.965,3.748,-0.049
Li,1.948,3.774,1.890
F,1.999,3.783,3.762
Li,1.953,3.773,5.635
F,1.971,3.745,7.574
Li,1.749,5.541,0.113
F,1.965,5.723,1.900
Li,1.837,5.661,3.763
F,1.968,5.721,5.625
Li,1.755,5.538,7.413